Bond lengths and angles (calculated, gas phase, atoms numbered as in the SMILES, hydrogens last)

O=C(O)C[C@@H]1C[C@H]1c1ccccc1

bond,length (Å)
O1=C2,1.203
C2-O3,1.350
C2-C4,1.505
C4-C5,1.499
C5-C6,1.503
C6-C7,1.507
C7-C8,1.491
C8:C9,1.395
C9:C10,1.391
C10:C11,1.391
C11:C12,1.391
C12:C13,1.391
C7-C5,1.499
C13:C8,1.394
O3-H14,0.965
C4-H15,1.093
C4-H16,1.091
C5-H17,1.081
C6-H18,1.080
C6-H19,1.081
C7-H20,1.085
C9-H21,1.083
C10-H22,1.081
C11-H23,1.081
C12-H24,1.081
C13-H25,1.082

angle,value (degrees)
O1-C2-O3,122.5
O1-C2-C4,126.1
O3-C2-C4,111.5
C2-C4-C5,112.4
C4-C5-C6,119.5
C4-C5-C7,119.4
C6-C5-C7,60.2
C5-C6-C7,59.8
C6-C7-C8,120.5
C6-C7-C5,60.0
C8-C7-C5,120.0
C7-C8-C9,120.2
C7-C8-C13,120.8
C9-C8-C13,119.0

FC(F)(F)CSSCc1ccc(Cl)cc1

bond,length (Å)
F1-C2,1.341
C2-F3,1.335
C2-F4,1.333
C2-C5,1.508
C5-S6,1.811
S6-S7,2.029
S7-C8,1.830
C8-C9,1.495
C9:C10,1.396
C10:C11,1.387
C11:C12,1.391
C12-Cl13,1.730
C12:C14,1.387
C14:C15,1.392
C15:C9,1.393
C5-H16,1.089
C5-H17,1.087
C8-H18,1.088
C8-H19,1.091
C10-H20,1.082
C11-H21,1.080
C14-H22,1.080
C15-H23,1.082

angle,value (degrees)
F1-C2-F3,107.3
F1-C2-F4,107.4
F1-C2-C5,109.8
F3-C2-F4,107.6
F3-C2-C5,112.0
F4-C2-C5,112.5
C2-C5-S6,113.6
C5-S6-S7,103.9
S6-S7-C8,102.5
S7-C8-C9,112.6
C8-C9-C10,120.7
C8-C9-C15,120.4
C10-C9-C15,118.8
C9-C10-C11,120.9

COC(=O)/C=C/C=C/C(C)=O

bond,length (Å)
C1-O2,1.432
O2-C3,1.343
C3=O4,1.206
C3-C5,1.477
C5=C6,1.341
C6-C7,1.447
C7=C8,1.344
C8-C9,1.478
C9-C10,1.508
C9=O11,1.217
C1-H12,1.087
C1-H13,1.083
C1-H14,1.087
C5-H15,1.081
C6-H16,1.084
C7-H17,1.084
C8-H18,1.083
C10-H19,1.085
C10-H20,1.090
C10-H21,1.090

angle,value (degrees)
C1-O2-C3,114.3
O2-C3-O4,123.7
O2-C3-C5,110.8
O4-C3-C5,125.5
C3-C5-C6,120.4
C5-C6-C7,123.1
C6-C7-C8,122.9
C7-C8-C9,124.4
C8-C9-C10,119.2
C8-C9-O11,119.5
C10-C9-O11,121.4

COC(=O)/C=C\C=C/C(C)=O

bond,length (Å)
C1-O2,1.431
O2-C3,1.345
C3=O4,1.209
C3-C5,1.478
C5=C6,1.347
C6-C7,1.452
C7=C8,1.349
C8-C9,1.486
C9-C10,1.507
C9=O11,1.217
C1-H12,1.087
C1-H13,1.087
C1-H14,1.084
C5-H15,1.080
C6-H16,1.080
C7-H17,1.080
C8-H18,1.083
C10-H19,1.091
C10-H20,1.091
C10-H21,1.085

angle,value (degrees)
C1-O2-C3,114.4
O2-C3-O4,122.8
O2-C3-C5,109.7
O4-C3-C5,127.5
C3-C5-C6,126.0
C5-C6-C7,125.3
C6-C7-C8,125.4
C7-C8-C9,127.5
C8-C9-C10,115.0
C8-C9-O11,123.8
C10-C9-O11,121.3